Calculated bond strengths (isolated molecules, 298.15 K, ±3 kJ/mol):

**CC(C)c1cccc(S(=O)(=O)NCC(N)=O)c1**

bond: radicals formed; bond dissociation enthalpy (kJ/mol)
N-S: CC(C)c1cccc([S](=O)=O)c1 + [NH]CC(N)=O; 305.0
C-C: [CH3] + C[CH]c1cccc(S(=O)(=O)NCC(N)=O)c1; 323.6
C-C: [CH2]NS(=O)(=O)c1cccc(C(C)C)c1 + N[C]=O; 349.3
C-S: CC(C)c1c[c]ccc1 + NC(=O)CN[S](=O)=O; 360.4
C-H: CC(C)c1cccc(S(=O)(=O)N[CH]C(N)=O)c1 + [H]; 361.3
C-H: C[C](C)c1cccc(S(=O)(=O)NCC(N)=O)c1 + [H]; 363.1
C-N: CC(C)c1cccc(S([NH])(=O)=O)c1 + [CH2]C(N)=O; 373.9
C-N: CC(C)c1cccc(S(=O)(=O)NC[C]=O)c1 + [NH2]; 420.3
C-H: [CH2]C(C)c1cccc(S(=O)(=O)NCC(N)=O)c1 + [H]; 425.6
C-C: C[CH]C + NC(=O)CNS(=O)(=O)c1c[c]ccc1; 426.7
N-H: CC(C)c1cccc(S(=O)(=O)[N]CC(N)=O)c1 + [H]; 427.0
C-H: CC(C)c1[c]ccc(S(=O)(=O)NCC(N)=O)c1 + [H]; 468.6
N-H: CC(C)c1cccc(S(=O)(=O)NCC([NH])=O)c1 + [H]; 468.9
C-H: CC(C)c1c[c]cc(S(=O)(=O)NCC(N)=O)c1 + [H]; 473.2
C-H: CC(C)c1[c]c(S(=O)(=O)NCC(N)=O)ccc1 + [H]; 474.3
C-H: CC(C)c1cc[c]c(S(=O)(=O)NCC(N)=O)c1 + [H]; 481.1

**CC(C)c1cccc(S(=O)(=O)NCCN)c1**

N-S: CC(C)c1cccc([S](=O)=O)c1 + [NH]CCN; 316.0
C-C: [CH3] + C[CH]c1cccc(S(=O)(=O)NCCN)c1; 329.8
C-C: [CH2]NS(=O)(=O)c1cccc(C(C)C)c1 + [CH2]N; 336.6
C-S: CC(C)c1c[c]ccc1 + NCCN[S](=O)=O; 357.1
C-H: C[C](C)c1cccc(S(=O)(=O)NCCN)c1 + [H]; 363.4
C-N: [CH2]CNS(=O)(=O)c1cccc(C(C)C)c1 + [NH2]; 369.9
C-H: CC(C)c1cccc(S(=O)(=O)NC[CH]N)c1 + [H]; 392.2
C-H: CC(C)c1cccc(S(=O)(=O)N[CH]CN)c1 + [H]; 394.3
C-N: CC(C)c1cccc(S([NH])(=O)=O)c1 + [CH2]CN; 396.4
N-H: CC(C)c1cccc(S(=O)(=O)NCC[NH])c1 + [H]; 420.3
C-H: [CH2]C(C)c1cccc(S(=O)(=O)NCCN)c1 + [H]; 425.6
C-C: C[CH]C + NCCNS(=O)(=O)c1c[c]ccc1; 425.6
N-H: CC(C)c1cccc(S(=O)(=O)[N]CCN)c1 + [H]; 428.6
C-H: CC(C)c1[c]ccc(S(=O)(=O)NCCN)c1 + [H]; 471.4
C-H: CC(C)c1c[c]cc(S(=O)(=O)NCCN)c1 + [H]; 472.2
C-H: CC(C)c1[c]c(S(=O)(=O)NCCN)ccc1 + [H]; 474.4
C-H: CC(C)c1cc[c]c(S(=O)(=O)NCCN)c1 + [H]; 479.4

**CC(C)c1cccc(S(=O)(=O)NCCl)c1**

N-S: CC(C)c1cccc([S](=O)=O)c1 + [NH]CCl; 310.5
C-C: [CH3] + C[CH]c1cccc(S(=O)(=O)NCCl)c1; 322.1
C-Cl: [CH2]NS(=O)(=O)c1cccc(C(C)C)c1 + [Cl]; 337.6
C-S: CC(C)c1c[c]ccc1 + O=[S](=O)NCCl; 362.3
C-H: C[C](C)c1cccc(S(=O)(=O)NCCl)c1 + [H]; 363.6
C-N: CC(C)c1cccc(S([NH])(=O)=O)c1 + [CH2]Cl; 381.9
C-H: CC(C)c1cccc(S(=O)(=O)N[CH]Cl)c1 + [H]; 407.4
C-H: [CH2]C(C)c1cccc(S(=O)(=O)NCCl)c1 + [H]; 425.3
C-C: C[CH]C + O=S(=O)(NCCl)c1c[c]ccc1; 428.2
N-H: CC(C)c1cccc(S(=O)(=O)[N]CCl)c1 + [H]; 440.2
C-H: CC(C)c1[c]ccc(S(=O)(=O)NCCl)c1 + [H]; 472.3
C-H: CC(C)c1c[c]cc(S(=O)(=O)NCCl)c1 + [H]; 472.9
C-H: CC(C)c1[c]c(S(=O)(=O)NCCl)ccc1 + [H]; 475.8
C-H: CC(C)c1cc[c]c(S(=O)(=O)NCCl)c1 + [H]; 479.5

**CC(C)c1cccc(S(=O)(=O)NCF)c1**

N-S: CC(C)c1cccc([S](=O)=O)c1 + [NH]CF; 309.1
C-C: [CH3] + C[CH]c1cccc(S(=O)(=O)NCF)c1; 322.0
C-S: CC(C)c1c[c]ccc1 + O=[S](=O)NCF; 361.7
C-H: C[C](C)c1cccc(S(=O)(=O)NCF)c1 + [H]; 363.8
C-N: CC(C)c1cccc(S([NH])(=O)=O)c1 + [CH2]F; 408.4
C-H: CC(C)c1cccc(S(=O)(=O)N[CH]F)c1 + [H]; 418.5
C-H: [CH2]C(C)c1cccc(S(=O)(=O)NCF)c1 + [H]; 425.5
C-C: C[CH]C + O=S(=O)(NCF)c1c[c]ccc1; 427.1
N-H: CC(C)c1cccc(S(=O)(=O)[N]CF)c1 + [H]; 439.9
C-F: [CH2]NS(=O)(=O)c1cccc(C(C)C)c1 + [F]; 468.0
C-H: CC(C)c1[c]ccc(S(=O)(=O)NCF)c1 + [H]; 472.3
C-H: CC(C)c1c[c]cc(S(=O)(=O)NCF)c1 + [H]; 472.8
C-H: CC(C)c1[c]c(S(=O)(=O)NCF)ccc1 + [H]; 476.3
C-H: CC(C)c1cc[c]c(S(=O)(=O)NCF)c1 + [H]; 480.1